# Acidities, computed (gas phase, 298.15 K, from a machine-learned potential, ±0.02 eV)

## N#CCS

ion formed: atom | deprotonation enthalpy (eV)
N#CC[S-]: S | 14.670
N#C[CH-]S: C | 15.481

## OB(O)CBr

[O-]B(O)CBr: O | 15.268

## CS(=O)(=O)CC#CCS

CS(=O)(=O)CC#CC[S-]: S | 14.640
CS(=O)(=O)[CH-]C#CCS: C | 15.116
[CH2-]S(=O)(=O)CC#CCS: C | 15.650

## CCN1CCN(O)CC1

CCN1CCN([O-])CC1: O | 16.220

## Oc1nc(Br)c[nH]1

[O-]c1nc(Br)c[nH]1: O | 14.563
Oc1nc(Br)c[n-]1: N | 14.653

## CC(C)(C)C1NC1CN

CC(C)(C)C1[N-]C1CN: N | 16.473
CC(C)(C)C1NC1C[NH-]: N | 16.711